Computed electron affinities of radicals (gas phase, 298.15 K, ±0.5 kcal/mol)

radical	anion	electron affinity (kcal/mol)
CS(=O)[CH]OCS	CS(=O)[CH-]OCS	42.3
CS(=O)(=O)[CH]OCCc1ccccc1	CS(=O)(=O)[CH-]OCCc1ccccc1	44.7
CS(=O)(=O)[CH]OCc1ccccc1	CS(=O)(=O)[CH-]OCc1ccccc1	45.0
CS(=O)(=O)[CH]OCCO	CS(=O)(=O)[CH-]OCCO	48.0
CS(=O)(=O)[CH]OCS	CS(=O)(=O)[CH-]OCS	48.8
CS(=O)(=O)[CH]OCc1ccc(C#N)cc1	CS(=O)(=O)[CH-]OCc1ccc(C#N)cc1	50.4
[CH2]S(=O)COCS	[CH2-]S(=O)COCS	50.7
CS(=O)(=O)[CH]OCCl	CS(=O)(=O)[CH-]OCCl	52.7
[CH2]S(=O)(=O)COCc1ccccc1	[CH2-]S(=O)(=O)COCc1ccccc1	55.8
[CH2]S(=O)(=O)COCCc1ccccc1	[CH2-]S(=O)(=O)COCCc1ccccc1	55.9
CS(=O)(=O)[CH]OC[N+](=O)[O-]	CS(=O)(=O)[CH-]OC[N+](=O)[O-]	57.2
[CH2]S(=O)(=O)COCCO	[CH2-]S(=O)(=O)COCCO	59.9
[CH2]S(=O)(=O)COCS	[CH2-]S(=O)(=O)COCS	59.9
[CH2]S(=O)(=O)COCCl	[CH2-]S(=O)(=O)COCCl	60.7
[CH2]S(=O)(=O)COCc1ccc(C#N)cc1	[CH2-]S(=O)(=O)COCc1ccc(C#N)cc1	62.0
CS(=O)COC[S]	CS(=O)COC[S-]	63.5
[CH2]S(=O)(=O)COC[N+](=O)[O-]	[CH2-]S(=O)(=O)COC[N+](=O)[O-]	65.3
CS(=O)(=O)COCC[O]	CS(=O)(=O)COCC[O-]	65.3
CS(=O)(=O)COC[S]	CS(=O)(=O)COC[S-]	65.6